Calculated positions (Å) and forces (kcal/mol/Å, ±0.2), distorted molecules. Atoms in the order of the SMILES, hydrogens last

OB(O)/C=C/c1ccc(C(F)(F)F)cc1

Energy above the relaxed shape: 45.2 kcal/mol

{"atoms": ["O", "B", "O", "C", "C", "C", "C", "C", "C", "C", "F", "F", "F", "C", "C", "H", "H", "H", "H", "H", "H", "H", "H"],
 "positions": [[-1.227, -4.667, 1.342], [-1.206, -3.747, 0.311], [-1.788, -3.98, -0.95], [-0.662, -2.343, 0.607], [-0.696, -1.413, -0.388], [-0.099, 0.001, -0.231], [0.503, 0.391, 1.025], [0.985, 1.732, 1.108], [0.961, 2.575, 0.012], [1.412, 3.905, 0.005], [2.792, 3.973, -0.387], [0.885, 4.778, -0.722], [1.472, 4.393, 1.273], [0.391, 2.122, -1.321], [-0.14, 0.812, -1.344], [-1.531, -5.504, 1.088], [-2.107, -4.811, -1.028], [-0.248, -2.132, 1.533], [-1.07, -1.603, -1.274], [0.532, -0.194, 1.854], [1.411, 2.086, 1.991], [0.211, 2.748, -2.046], [-0.674, 0.511, -2.213]],
 "forces": [[18.5, 43.9, -6.4], [-26.8, -10.0, -8.4], [52.1, 86.6, 38.9], [-16.5, 4.4, -64.9], [67.0, 52.5, 130.1], [1.0, -59.6, 46.8], [-12.2, 78.5, -99.9], [-12.7, -38.5, -30.7], [-66.4, -78.4, -101.2], [130.0, 35.3, 68.3], [-27.7, -14.4, 5.6], [-55.9, 41.0, -48.4], [-9.3, 1.0, -0.6], [23.0, -90.5, 171.0], [17.4, 55.2, 4.8], [-15.2, -40.1, -8.6], [-36.3, -88.9, -12.6], [16.9, 11.0, 36.4], [-43.5, -25.8, -97.3], [0.2, -40.1, 46.4], [11.5, 10.7, 30.8], [-10.6, 76.1, -87.0], [-4.5, -9.9, -13.0]]}

Bond to hydrogen, length, relaxed length, force on H away from its neighbour:
O1–H16 0.926 0.958 43.6
O3–H17 0.894 0.958 96.7
C4–H18 1.036 1.085 41.5
C5–H19 0.980 1.085 109.5
C7–H20 1.015 1.080 61.0
C8–H21 1.042 1.081 34.4
C14–H22 0.975 1.080 115.6
C15–H23 1.063 1.082 15.7

NC(=O)CC(=O)CCO

Energy above the relaxed shape: 126.3 kcal/mol

{"atoms": ["N", "C", "O", "C", "C", "O", "C", "C", "O", "H", "H", "H", "H", "H", "H", "H", "H", "H"],
 "positions": [[1.883, -1.425, 1.261], [1.201, -0.21, 1.245], [1.783, 0.653, 0.837], [-0.47, -0.246, 1.171], [-0.956, -0.806, -0.059], [-0.793, -2.127, -0.278], [-1.577, 0.137, -1.188], [-0.49, 1.158, -1.532], [-0.202, 2.134, -0.559], [1.305, -2.266, 1.041], [2.857, -1.615, 1.084], [-0.626, 0.625, 1.419], [-0.683, -1.057, 2.044], [-1.777, -0.435, -1.868], [-2.153, 0.626, -0.633], [0.656, 0.627, -1.885], [-0.814, 1.666, -2.39], [0.661, 1.938, 0.05]],
 "forces": [[-65.5, -68.1, 22.4], [-89.5, -218.4, -20.6], [102.5, 233.4, -49.7], [103.0, -241.4, 59.0], [8.3, -135.0, -87.5], [-19.9, 145.2, 23.6], [226.6, 19.6, 149.2], [105.6, -39.4, -11.5], [46.3, -6.2, 52.4], [11.7, 26.2, 15.7], [-1.6, 27.3, -2.1], [-59.6, 200.0, 51.3], [0.3, 48.3, -43.3], [-70.7, -129.9, -174.4], [-142.3, 93.3, 79.6], [-79.3, 25.0, 20.6], [-8.7, 19.4, -28.6], [-67.1, 0.4, -56.0]]}

Bond to hydrogen, length, relaxed length, force on H away from its neighbour:
N1–H10 1.044 1.005 -30.9
N1–H11 1.008 1.004 -6.3
C4–H12 0.919 1.084 213.5
C4–H13 1.210 1.088 -63.6
C7–H14 0.911 1.089 227.3
C7–H15 0.938 1.092 183.2
C8–H16 1.311 1.093 -85.0
C8–H17 1.048 1.089 35.5
O9–H18 1.074 0.968 -85.7

CC#Cc1ccc([SiH3])o1

Energy above the relaxed shape: 5.0 kcal/mol

{"atoms": ["C", "C", "C", "C", "C", "C", "C", "Si", "O", "H", "H", "H", "H", "H", "H", "H", "H"],
 "positions": [[-3.206, 0.416, -2.681], [-2.207, 0.299, -1.656], [-1.353, 0.246, -0.782], [-0.389, 0.156, 0.279], [-0.502, 0.335, 1.626], [0.794, 0.074, 2.13], [1.626, -0.271, 1.077], [3.386, -0.69, 0.956], [0.844, -0.23, -0.039], [-2.701, 0.36, -3.689], [-3.748, 1.355, -2.657], [-3.93, -0.434, -2.619], [-1.361, 0.625, 2.203], [1.154, 0.139, 3.15], [3.942, -0.625, 2.316], [4.131, 0.281, 0.068], [3.607, -1.987, 0.438]],
 "forces": [[-6.0, -21.8, -39.2], [32.0, 3.6, 37.6], [-11.2, -0.8, -9.1], [-34.7, -0.1, -8.8], [7.2, 2.3, 5.2], [28.3, -4.5, 8.2], [-43.4, 11.2, 19.8], [23.7, 29.5, -0.3], [23.2, -4.8, -30.8], [-13.6, -0.1, 22.5], [-0.9, 1.7, 4.7], [11.7, 17.0, -2.1], [-2.3, 0.5, -4.3], [-6.9, 0.2, -2.6], [-0.9, 1.3, 2.1], [-8.2, -7.7, 8.4], [2.1, -27.3, -11.2]]}

Bond to hydrogen, length, relaxed length, force on H away from its neighbour:
C1–H10 1.129 1.087 -26.2
C1–H11 1.084 1.089 2.0
C1–H12 1.118 1.089 -20.6
C5–H13 1.075 1.076 -0.3
C6–H14 1.084 1.076 -4.7
Si8–H15 1.471 1.474 1.7
Si8–H16 1.512 1.474 -13.9
Si8–H17 1.414 1.475 29.5